## Geometry (computed, isolated molecules, Å, at the energy minimum)

### C[C@@H]1CC[C@H](C#N)N[C@H]1C(N)=O, C8H13N3O

Rotational constants (GHz): 1.362, 0.712, 0.626

25
C[C@@H]1CC[C@H](C#N)N[C@H]1C(N)=O
H -0.1828 -0.7687 -2.0483
H 0.5258 -2.2291 -1.3810
H -1.9761 -2.1939 -1.1109
C 0.0033 -1.3093 -1.1153
N 0.8486 1.2528 2.4984
H -1.1498 -2.2444 0.4493
C -2.4590 0.4259 -1.1687
H 1.3869 1.7427 3.1881
C 0.1312 0.7967 0.2279
H 2.8667 0.4684 -0.2953
N -1.1264 0.4039 0.8771
C -2.0173 -0.3589 0.0105
C 0.9747 1.6128 1.1978
H 2.7073 -1.0206 -1.2361
H -2.9117 -0.6051 0.5820
C 2.1967 -0.1083 -0.9285
C -1.3201 -1.6385 -0.4415
H -0.0319 1.4376 -0.6473
N -2.7775 1.0644 -2.0795
O 1.7282 2.4864 0.8143
H 1.1214 -1.0336 0.6876
C 0.8980 -0.4582 -0.2171
H 1.9946 0.4845 -1.8212
H -1.6083 1.2369 1.1948
H 0.1773 0.5558 2.7629

### COC(=O)[C@@H](CO)C[N+](=O)[O-], C5H9NO5

Rotational constants (GHz): 1.264, 0.999, 0.659

20
COC(=O)[C@@H](CO)C[N+](=O)[O-]
H 1.0619 1.8334 -2.6978
H -0.0156 -2.0564 -0.6362
H -0.6824 0.5935 2.0803
O 1.2972 1.1337 2.3737
H -0.1190 -2.3990 1.0993
C -0.2495 -1.6359 0.3380
O -2.0945 -0.2271 0.0608
C 0.3255 0.1763 2.0258
O 0.3991 1.8634 -0.1868
H 0.4045 -0.6290 2.7556
C 0.5697 -0.3960 0.6305
O 0.3740 0.1715 -1.6575
H 0.1863 0.5803 -3.6225
H 1.1705 1.8706 1.7667
C 0.4199 0.6811 -0.4241
N -1.7259 -1.3681 0.2931
C 0.2206 1.1464 -2.6999
H -0.7011 1.7016 -2.5516
H 1.6164 -0.7135 0.5885
O -2.4577 -2.3269 0.4641